Relaxed molecules, computed positions (Å). Atoms in no particular order

| atom | x (Å) | y (Å) | z (Å) |
| --- | --- | --- | --- |
| H1 | 2.070 | 0.303 | -3.139 |
| H2 | -0.525 | 1.989 | 2.093 |
| H3 | -2.758 | -0.236 | 0.396 |
| C4 | -0.314 | 0.929 | 2.243 |
| C5 | -1.960 | 0.168 | -0.230 |
| H6 | -1.974 | -0.372 | -1.178 |
| H7 | 0.117 | -2.366 | -0.005 |
| H8 | 2.702 | 0.701 | -0.267 |
| H9 | 0.645 | 0.846 | 2.754 |
| H10 | -0.706 | -2.260 | 1.557 |
| H11 | 1.133 | 2.340 | -1.024 |
| C12 | 1.221 | 0.064 | -2.500 |
| C13 | 0.069 | -1.813 | 0.933 |
| Si14 | -0.301 | -0.008 | 0.622 |
| F15 | 1.190 | -1.332 | -2.347 |
| Si16 | 1.330 | 0.888 | -0.793 |
| H17 | 0.310 | 0.354 | -3.027 |
| H18 | -1.081 | 0.525 | 2.907 |
| H19 | 1.024 | -1.936 | 1.444 |
| H20 | -2.193 | 1.214 | -0.434 |

SMILES: C[Si](C)(C)[SiH2]CF

---

| atom | x (Å) | y (Å) | z (Å) |
| --- | --- | --- | --- |
| O1 | 1.077 | 3.053 | 2.848 |
| O2 | 1.486 | 3.944 | 0.917 |
| C3 | -1.182 | -1.551 | -0.970 |
| N4 | 1.058 | 3.046 | 1.626 |
| C5 | 0.477 | 1.872 | 0.961 |
| H6 | -1.721 | -1.275 | -1.875 |
| C7 | -0.095 | 0.719 | -1.045 |
| O8 | 0.714 | -2.930 | -0.320 |
| C9 | -0.584 | -0.255 | 1.101 |
| H10 | 0.004 | 0.924 | 2.816 |
| C11 | -0.032 | 0.848 | 1.741 |
| H12 | -0.114 | 0.664 | -2.123 |
| H13 | -1.874 | -2.070 | -0.307 |
| C14 | 0.455 | 1.830 | -0.425 |
| C15 | -0.624 | -0.333 | -0.292 |
| H16 | -0.997 | -1.061 | 1.693 |
| H17 | -0.512 | -3.446 | -1.790 |
| H18 | 0.865 | 2.652 | -0.991 |
| H19 | 1.011 | -2.144 | 0.149 |
| C20 | -0.092 | -2.540 | -1.361 |
| F21 | 0.680 | -1.948 | -2.354 |

SMILES: O=[N+]([O-])c1ccc(C[C@H](O)F)cc1

---

| atom | x (Å) | y (Å) | z (Å) |
| --- | --- | --- | --- |
| O1 | -0.473 | 0.470 | 1.576 |
| F2 | -0.420 | -2.435 | -1.229 |
| O3 | -0.239 | 0.346 | -0.750 |
| F4 | 0.065 | 1.898 | 3.100 |
| F5 | 1.680 | -2.492 | -1.732 |
| C6 | -0.261 | 1.777 | 1.826 |
| C7 | -1.086 | 0.141 | 0.329 |
| H8 | 1.714 | 0.041 | -1.214 |
| F9 | -1.342 | 2.522 | 1.592 |
| F10 | 0.308 | -1.333 | -2.927 |
| H11 | -1.956 | 0.767 | 0.159 |
| H12 | 1.156 | -0.875 | 0.198 |
| F13 | 0.732 | 2.285 | 1.096 |
| C14 | 0.879 | -0.511 | -0.791 |
| C15 | 0.604 | -1.701 | -1.684 |
| H16 | -1.362 | -0.903 | 0.451 |

SMILES: FC(F)(F)COCOC(F)(F)F

---

| atom | x (Å) | y (Å) | z (Å) |
| --- | --- | --- | --- |
| H1 | -2.159 | -0.269 | -2.330 |
| C2 | 0.695 | 1.810 | 1.694 |
| C3 | -0.181 | -0.133 | 0.443 |
| H4 | 1.881 | 3.735 | 1.531 |
| C5 | -1.341 | -0.473 | -1.655 |
| H6 | 0.409 | -0.096 | 2.502 |
| C7 | -0.069 | 0.565 | 1.779 |
| C8 | 1.326 | 2.834 | 1.606 |
| H9 | 1.447 | -2.398 | -1.517 |
| C10 | -0.362 | -1.380 | -2.018 |
| C11 | 0.706 | -1.682 | -1.194 |
| C12 | 0.787 | -1.050 | 0.042 |
| F13 | -0.453 | -1.990 | -3.212 |
| H14 | 1.618 | -1.272 | 0.698 |
| C15 | -1.241 | 0.148 | -0.416 |
| H16 | -1.065 | 0.787 | 2.163 |
| H17 | -1.997 | 0.861 | -0.117 |

SMILES: C#CCc1ccc(F)cc1